# Calculated conformers (isolated molecules, atoms numbered as in the SMILES, hydrogens last, ±0.004 eV)

## COC/C=C/C(=O)Cc1ccc(N)cc1

conformer: shape | relative energy (eV)
1: C1-O2-C3-C4 179°; O2-C3-C4-C5 -1°; C4-C5-C6-O7 1°; C5-C6-C8-C9 -67°; C6-C8-C9-C10 112° | 0.000
2: C1-O2-C3-C4 178°; O2-C3-C4-C5 0°; C4-C5-C6-O7 1°; C5-C6-C8-C9 -64°; C6-C8-C9-C10 -64° | 0.000
3: C1-O2-C3-C4 64°; O2-C3-C4-C5 -130°; C4-C5-C6-O7 175°; C5-C6-C8-C9 -67°; C6-C8-C9-C10 -51° | 0.001
4: C1-O2-C3-C4 177°; O2-C3-C4-C5 -3°; C4-C5-C6-O7 -1°; C5-C6-C8-C9 -69°; C6-C8-C9-C10 -68° | 0.002
5: C1-O2-C3-C4 -80°; O2-C3-C4-C5 -9°; C4-C5-C6-O7 -1°; C5-C6-C8-C9 61°; C6-C8-C9-C10 -114° | 0.007

## COC/C=C/C(=O)Cc1ccncc1

1: C1-O2-C3-C4 179°; O2-C3-C4-C5 -2°; C4-C5-C6-O7 0°; C5-C6-C8-C9 -71°; C6-C8-C9-C10 111° | 0.000
2: C1-O2-C3-C4 178°; O2-C3-C4-C5 -3°; C4-C5-C6-O7 -2°; C5-C6-C8-C9 -71°; C6-C8-C9-C10 109° | 0.001
3: C1-O2-C3-C4 -180°; O2-C3-C4-C5 2°; C4-C5-C6-O7 -176°; C5-C6-C8-C9 -77°; C6-C8-C9-C10 132° | 0.015
4: C1-O2-C3-C4 67°; O2-C3-C4-C5 -130°; C4-C5-C6-O7 177°; C5-C6-C8-C9 -75°; C6-C8-C9-C10 121° | 0.017
5: C1-O2-C3-C4 81°; O2-C3-C4-C5 8°; C4-C5-C6-O7 -1°; C5-C6-C8-C9 -65°; C6-C8-C9-C10 -67° | 0.019

## COC/C=C\C(=O)Cc1ccncc1

1: C1-O2-C3-C4 179°; O2-C3-C4-C5 178°; C4-C5-C6-O7 3°; C5-C6-C8-C9 -70°; C6-C8-C9-C10 114° | 0.000
2: C1-O2-C3-C4 -180°; O2-C3-C4-C5 -179°; C4-C5-C6-O7 -1°; C5-C6-C8-C9 70°; C6-C8-C9-C10 -118° | 0.000
3: C1-O2-C3-C4 179°; O2-C3-C4-C5 178°; C4-C5-C6-O7 2°; C5-C6-C8-C9 -70°; C6-C8-C9-C10 -55° | 0.002
4: C1-O2-C3-C4 -179°; O2-C3-C4-C5 -172°; C4-C5-C6-O7 -8°; C5-C6-C8-C9 75°; C6-C8-C9-C10 -117° | 0.003

## COC/C=C/C(C)=O

1: C1-O2-C3-C4 -179°; O2-C3-C4-C5 1°; C4-C5-C6-C7 -178° | 0.000
2: C1-O2-C3-C4 180°; O2-C3-C4-C5 0°; C4-C5-C6-C7 0° | 0.010
3: C1-O2-C3-C4 71°; O2-C3-C4-C5 -126°; C4-C5-C6-C7 0° | 0.025
4: C1-O2-C3-C4 83°; O2-C3-C4-C5 8°; C4-C5-C6-C7 -179° | 0.038
5: C1-O2-C3-C4 -80°; O2-C3-C4-C5 -128°; C4-C5-C6-C7 -3° | 0.089

## COCCC(=O)/C=C\C(F)(F)F

1: C1-O2-C3-C4 -177°; O2-C3-C4-C5 61°; C3-C4-C5-O6 67°; C4-C5-C7-C8 -61°; C7-C8-C9-F10 -141° | 0.000
2: C1-O2-C3-C4 -178°; O2-C3-C4-C5 62°; C3-C4-C5-O6 78°; C4-C5-C7-C8 -138°; C7-C8-C9-F10 154° | 0.017
3: C1-O2-C3-C4 179°; O2-C3-C4-C5 178°; C3-C4-C5-O6 -10°; C4-C5-C7-C8 -76°; C7-C8-C9-F10 -14° | 0.028

## COCCC(=O)/C=C/C(N)=O

1: C1-O2-C3-C4 -180°; O2-C3-C4-C5 180°; C3-C4-C5-O6 0°; C4-C5-C7-C8 -180°; C7-C8-C9-N10 -179° | 0.000
2: C1-O2-C3-C4 177°; O2-C3-C4-C5 -62°; C3-C4-C5-O6 -86°; C4-C5-C7-C8 174°; C7-C8-C9-N10 -179° | 0.023
3: C1-O2-C3-C4 175°; O2-C3-C4-C5 -69°; C3-C4-C5-O6 -77°; C4-C5-C7-C8 -17°; C7-C8-C9-N10 175° | 0.027
4: C1-O2-C3-C4 180°; O2-C3-C4-C5 -180°; C3-C4-C5-O6 0°; C4-C5-C7-C8 0°; C7-C8-C9-N10 -180° | 0.029
5: C1-O2-C3-C4 178°; O2-C3-C4-C5 -66°; C3-C4-C5-O6 -76°; C4-C5-C7-C8 -14°; C7-C8-C9-N10 24° | 0.054